Isomers (computed, isolated molecules, 298.15 K, from a machine-learned potential, ±1.4 kJ/mol):

**C12H14F2N2O2**

isomer	enthalpy above the lowest of these (kJ/mol)
CC(=O)[C@H]1Cc2cnc(C(F)F)nc2C[C@@H]1CO	0.0
CC(=O)[C@H]1Cc2cnc(C(F)F)nc2C[C@H]1CO	3.6

**C5H7N3O**

isomer	enthalpy above the lowest of these (kJ/mol)
Nc1ncc(CO)cn1	0.0
NCc1cnc(O)nc1	5.0
Nc1cnc(CO)nc1	29.0
COc1cnc(N)nc1	40.6